Relaxed molecules: calculated positions (pm); atoms in the order of the SMILES, hydrogens last

26
C11H10N2O3
O 7.3 -27.0 -314.4
C -23.5 -12.8 -198.3
N -72.6 111.4 -153.3
O -146.3 103.8 -33.5
C -89.8 177.5 69.8
C 28.4 248.9 59.0
C 75.1 317.3 171.0
C 5.3 314.1 291.0
C -113.2 241.6 299.4
C -161.5 172.9 188.9
N -8.0 -105.2 -100.0
C 44.4 -231.4 -122.6
C 98.1 -294.7 -229.8
C 132.6 -425.6 -181.5
C 97.1 -430.2 -51.2
O 42.1 -310.4 -13.0
H -131.4 153.4 -224.1
H 82.4 251.0 -34.4
H 167.3 373.3 163.6
H 42.7 367.4 377.1
H -168.5 238.3 392.1
H -253.4 116.3 193.3
H -46.2 -86.1 -9.0
H 110.6 -253.3 -327.9
H 177.9 -505.3 -237.7
H 102.8 -505.0 25.4

SMILES: O=C(NOc1ccccc1)Nc1ccco1

22
C7H10ClNO3
C -401.2 -141.1 194.0
C -342.4 -145.1 74.8
C -197.5 -173.8 60.2
Cl -173.1 -327.0 -29.3
O -138.7 -68.5 -14.0
C -6.4 -49.2 5.5
O 60.3 -110.8 84.3
C 44.3 59.5 -84.8
N 182.7 83.9 -55.8
C 249.0 184.6 -117.9
C 393.9 201.1 -79.9
O 193.8 256.3 -199.5
H -506.7 -120.2 203.6
H -345.2 -158.9 284.7
H -397.1 -128.0 -17.0
H -146.5 -185.7 155.2
H -15.8 149.4 -70.6
H 29.1 28.3 -188.3
H 227.4 24.2 11.6
H 455.1 182.8 -167.9
H 424.9 134.0 -0.1
H 409.9 304.1 -49.1

SMILES: C=C[C@@H](Cl)OC(=O)CNC(C)=O

28
C9H15NO3
C 365.2 21.9 -28.1
C 248.1 14.9 -123.0
O 259.3 42.4 -241.5
N 131.0 -25.7 -68.3
C 9.6 -32.2 -147.6
C -54.4 106.3 -162.2
C -123.6 126.0 -27.7
C -188.1 -10.9 -1.1
C -217.9 -40.8 145.1
C -99.0 -47.8 236.9
O 17.7 -45.0 206.0
O -137.7 -59.9 365.2
C -97.2 -113.9 -73.1
H 410.3 120.5 -35.8
H 337.4 2.2 75.2
H 439.5 -51.1 -59.5
H 123.1 -37.1 31.4
H 36.1 -74.8 -244.1
H -128.4 103.5 -242.5
H 19.6 182.2 -186.7
H -49.3 148.8 48.9
H -196.9 206.5 -28.2
H -285.1 -11.3 -51.4
H -269.8 -136.5 155.4
H -285.7 33.8 187.1
H -57.0 -65.5 417.9
H -51.1 -184.5 -4.1
H -155.6 -171.9 -144.4

SMILES: CC(=O)N[C@@H]1CC[C@H](CC(=O)O)C1

30
C11H13NO3S2
C -219.9 -172.7 -97.2
C -234.6 -114.2 40.5
O -156.6 -139.1 130.1
C -357.4 -28.3 64.2
C -340.1 71.2 177.4
S -266.1 229.6 125.9
S -113.9 175.0 3.5
C 19.0 128.5 120.3
C 134.0 78.3 38.6
C 224.8 168.0 -17.8
C 329.9 122.6 -96.2
C 342.0 -13.8 -117.5
N 453.0 -62.8 -200.2
O 460.8 -183.4 -219.0
O 530.9 19.8 -245.1
C 253.2 -105.5 -63.6
C 148.6 -58.5 14.6
H -312.1 -223.1 -126.2
H -202.6 -92.1 -168.4
H -136.9 -242.8 -99.7
H -387.2 21.0 -28.3
H -437.3 -98.6 89.9
H -436.5 100.8 218.7
H -280.3 27.0 256.7
H 45.5 216.7 178.2
H -19.7 50.5 185.6
H 213.2 274.1 0.0
H 401.6 190.1 -140.1
H 267.0 -210.7 -82.7
H 77.6 -127.6 58.0

SMILES: CC(=O)CCSSCc1ccc([N+](=O)[O-])cc1

20
C7H11ClS
C 148.0 -214.0 40.6
S 208.7 -64.5 121.0
C 193.7 48.7 -14.3
C 155.3 190.3 16.3
C 58.1 102.1 -58.1
C -65.2 57.1 8.1
C -180.8 36.7 -55.5
C -303.1 -9.9 14.5
Cl -348.6 -175.4 -40.3
H 45.5 -200.2 6.8
H 151.4 -293.7 114.4
H 211.5 -240.8 -43.5
H 265.4 34.2 -93.9
H 130.9 212.8 119.1
H 204.9 269.3 -37.9
H 49.2 119.8 -164.4
H -59.1 38.9 114.9
H -188.2 52.3 -162.5
H -287.8 -15.8 121.8
H -389.6 52.3 -6.9

SMILES: CS[C@@H]1C[C@@H]1/C=C/CCl

9
C2H4BrClS
S 129.2 68.4 -136.0
C 28.5 65.8 14.1
C -76.5 -43.0 12.3
Cl -3.2 -203.8 21.8
Br -198.6 -16.6 161.3
H 188.8 -49.6 -115.9
H -21.7 162.4 17.0
H 90.6 56.6 102.9
H -137.0 -40.2 -77.4

SMILES: SC[C@@H](Cl)Br

27
C11H12F3N
C -134.4 165.6 -396.8
C -135.1 53.1 -325.7
C -104.9 46.5 -179.2
N -217.5 -17.1 -110.9
C 21.4 -37.0 -154.6
C 57.4 -42.9 -8.8
C 125.2 63.5 51.1
C 154.9 62.0 186.5
C 116.9 -47.0 264.1
C 143.9 -45.8 411.5
F 151.8 -169.2 462.4
F 46.8 17.7 479.0
F 258.3 16.9 440.9
C 49.6 -153.9 206.3
C 20.4 -151.4 70.4
H -112.0 260.8 -350.4
H -156.0 165.8 -502.5
H -159.0 -41.7 -372.8
H -85.2 148.5 -143.6
H -201.0 -19.7 -11.0
H -301.7 36.9 -125.9
H 103.5 7.1 -211.3
H 3.8 -137.7 -193.0
H 155.6 148.0 -9.4
H 208.2 144.4 231.7
H 20.9 -238.8 266.8
H -31.9 -234.7 25.2

SMILES: C=C[C@@H](N)Cc1ccc(C(F)(F)F)cc1

25
C7H13NO4
C -68.3 311.2 54.0
C -130.0 178.5 88.7
O -229.9 169.8 160.0
N -70.6 69.3 36.7
C -121.1 -61.8 71.1
O -257.9 -73.1 41.0
C -53.1 -173.4 -7.0
O -89.3 -167.5 -143.4
C 99.8 -173.9 2.7
C 169.7 -105.2 -111.4
C 294.8 -33.1 -89.9
O 172.5 38.7 -110.7
H -39.4 361.0 146.4
H 18.4 301.3 -10.7
H -143.5 372.9 5.3
H 11.7 78.5 -21.3
H -105.6 -78.1 178.3
H -299.7 1.2 87.1
H -91.5 -265.6 37.7
H -183.8 -148.6 -144.8
H 131.0 -129.5 97.4
H 134.5 -277.3 2.7
H 150.4 -146.1 -209.5
H 335.0 -26.0 10.5
H 366.2 -23.7 -170.5

SMILES: CC(=O)N[C@@H](O)[C@@H](O)C[C@@H]1CO1